Calculated geometry and vibrations (isolated molecules, Å, at the energy minimum)

C=C[C@@H](OC(=O)CBr)B(O)O, C5H8BBrO4

Harmonic vibrations (cm^-1): 24, 47, 56, 82, 91, 135, 172, 190, 270, 293, 334, 412, 494, 526, 568, 575, 591, 631, 660, 690, 780, 840, 900, 936, 941, 983, 1021, 1029, 1032, 1037, 1124, 1142, 1216, 1240, 1306, 1320, 1360, 1390, 1453, 1461, 1471, 1691, 1797, 3064, 3127, 3161, 3175, 3212, 3256, 3823, 3855
Zero-point energy: 87.2 kcal/mol
Entropy at 298.15 K (vibrations below 60 cm^-1 counted as 60): 471.4 J/(mol K)
Rotational constants (GHz): 1.200, 0.449, 0.419

19
C5H8BBrO4
C 0.9944 0.9221 2.3187
C 0.2127 1.5002 1.4093
C -0.0965 0.9598 0.0505
O 0.7068 -0.2253 -0.1627
C 0.7400 -0.6671 -1.4230
O 0.2292 -0.1153 -2.3617
C 1.4766 -1.9760 -1.5105
Br 0.3142 -3.3661 -0.8068
B -1.6485 0.6121 -0.0709
O -2.5008 1.6626 -0.1678
O -2.1290 -0.6543 -0.0213
H 1.1465 1.3851 3.2821
H 1.4967 -0.0128 2.1209
H -0.2868 2.4351 1.6329
H 0.1657 1.6990 -0.7089
H 2.3712 -1.9833 -0.8990
H 1.6806 -2.2231 -2.5437
H -3.4180 1.3817 -0.1981
H -1.4548 -1.3343 0.0600

C=C[C@@H](OC(=O)CBr)C1CC1, C8H11BrO2

Harmonic vibrations (cm^-1): 24, 36, 69, 82, 97, 144, 171, 203, 288, 305, 370, 380, 482, 571, 584, 646, 678, 781, 787, 839, 886, 896, 928, 946, 948, 960, 1005, 1018, 1044, 1058, 1086, 1130, 1137, 1139, 1200, 1205, 1224, 1240, 1308, 1319, 1323, 1374, 1433, 1455, 1473, 1477, 1519, 1698, 1794, 3064, 3125, 3146, 3156, 3159, 3171, 3174, 3208, 3235, 3251, 3255
Zero-point energy: 111.1 kcal/mol
Entropy at 298.15 K (vibrations below 60 cm^-1 counted as 60): 465.3 J/(mol K)
Rotational constants (GHz): 1.172, 0.442, 0.385

22
C8H11BrO2
C -2.1235 -2.0059 -0.2221
C -1.2591 -1.3441 -0.9866
C -0.3884 -0.2106 -0.5450
O -0.6432 0.0412 0.8542
C -0.5917 1.3158 1.2546
O -0.4549 2.2730 0.5385
C -0.7335 1.4056 2.7502
Br 0.9960 1.0485 3.5531
C 1.0685 -0.5169 -0.7370
C 2.0490 0.6128 -0.8689
C 1.6868 -0.2109 -2.0723
H -2.7035 -2.8211 -0.6285
H -2.2677 -1.7500 0.8167
H -1.1237 -1.6240 -2.0246
H -0.6388 0.6952 -1.1007
H -1.0163 2.4104 3.0354
H -1.4179 0.6601 3.1371
H 1.4060 -1.4111 -0.2311
H 1.6564 1.6161 -0.8088
H 3.0271 0.4721 -0.4360
H 1.0564 0.2489 -2.8196
H 2.4162 -0.9053 -2.4587